Enthalpies of isomers (computed, gas phase, 298.15 K)

**C14H17FN6O (±0.3 kcal/mol)**

isomer	ΔH relative to the lowest isomer listed (kcal/mol)
CN(c1ncccc1F)c1nc2c(n1/C=N/O)CCCCN2	0.0
CN(c1ncccc1F)c1nc2c(n1/C=N\O)CCCCN2	1.6

**C9H15N (±0.5 kcal/mol)**

isomer	ΔH relative to the lowest isomer listed (kcal/mol)
CC(C)(C)C/C=C/CC#N	0.0
C=CC/C=C/C=N/C(C)C	21.5
C=CC/N=C/C=C/C(C)C	24.1
CC/C=C/C=N/C1CCC1	26.9

**C15H16Cl2N4O3 (±0.3 kcal/mol)**

isomer	ΔH relative to the lowest isomer listed (kcal/mol)
COc1cc(Cl)c(C)cc1OC/C=N\c1ncc(Cl)nc1OCN	0.0
COc1cc(Cl)c(C)cc1OC/C=N/c1ncc(Cl)nc1OCN	0.4

**C7H8N2S (±0.5 kcal/mol)**

isomer	ΔH relative to the lowest isomer listed (kcal/mol)
c1cnc2c(n1)CCCS2	0.0
c1cc2c(cn1)CSCN2	1.2
c1nncc2c1CCSC2	21.0

**C9H10FN5O3S (±0.3 kcal/mol)**

isomer	ΔH relative to the lowest isomer listed (kcal/mol)
N[C@H]1SCN(/C(F)=C\O/C=N\O)c2ncc(O)nc21	0.0
N[C@H]1SCN(/C(F)=C/O/C=N/O)c2ncc(O)nc21	0.4
N[C@H]1SCN(/C(F)=C\O/C=N/O)c2ncc(O)nc21	0.5
N[C@H]1SCN(/C(F)=C/O/C=N\O)c2ncc(O)nc21	1.6

**C9H8N2O3 (±0.6 kcal/mol)**

isomer	ΔH relative to the lowest isomer listed (kcal/mol)
C#Cc1oc(C(N)=O)cc1NC(C)=O	0.0
COc1ccc([N+](=O)[O-])c(C)c1C#N	47.4